**Conformers, computed (gas phase, atoms numbered as in the SMILES, hydrogens last, ±0.4 kJ/mol)**

**N[C@@H]1C[C@H](Cc2ccccc2)CO1**

{"conformer": "1", "shape": "H14-N1-C2-C3 60°; C3-C4-C5-C6 179°; C4-C5-C6-C7 106°", "energy_above_the_lowest_kj_per_mol": 0.0}
{"conformer": "2", "shape": "H14-N1-C2-C3 61°; C3-C4-C5-C6 66°; C4-C5-C6-C7 79°", "energy_above_the_lowest_kj_per_mol": 0.1}
{"conformer": "3", "shape": "H14-N1-C2-C3 62°; C3-C4-C5-C6 -179°; C4-C5-C6-C7 100°", "energy_above_the_lowest_kj_per_mol": 0.2}
{"conformer": "4", "shape": "H14-N1-C2-C3 60°; C3-C4-C5-C6 63°; C4-C5-C6-C7 75°", "energy_above_the_lowest_kj_per_mol": 2.8}
{"conformer": "5", "shape": "H14-N1-C2-C3 61°; C3-C4-C5-C6 -57°; C4-C5-C6-C7 87°", "energy_above_the_lowest_kj_per_mol": 3.1}

**N[C@@H]1C[C@H](O)CO1**

{"conformer": "1", "shape": "H8-N1-C2-C3 -71°; C3-C4-O5-H14 -49°; hydrogen bond O5-H···N1 2.05 Å", "energy_above_the_lowest_kj_per_mol": 0.0}
{"conformer": "2", "shape": "H8-N1-C2-C3 175°; C3-C4-O5-H14 65°; hydrogen bond N1-H···O5 2.30 Å", "energy_above_the_lowest_kj_per_mol": 4.0}
{"conformer": "3", "shape": "H8-N1-C2-C3 57°; C3-C4-O5-H14 -68°", "energy_above_the_lowest_kj_per_mol": 6.1}
{"conformer": "4", "shape": "H8-N1-C2-C3 178°; C3-C4-O5-H14 74°", "energy_above_the_lowest_kj_per_mol": 11.8}
{"conformer": "5", "shape": "H8-N1-C2-C3 180°; C3-C4-O5-H14 -54°", "energy_above_the_lowest_kj_per_mol": 12.7}